**Tautomers (calculated, gas phase, 298.15 K, machine-learned potential, ±0.6 kcal/mol)**

{"tautomer_a": "NC(Br)C(=O)NCc1ccc(C(F)(F)F)cc1", "tautomer_b": "NC(Br)=C(O)NCc1ccc(C(F)(F)F)cc1", "delta_h_a_to_b_kcal_per_mol": 23.8, "delta_g_a_to_b_kcal_per_mol": 24.0, "b_at_equilibrium": "<1"}
{"tautomer_a": "NC(Br)C(=O)NCc1ccc(C(F)(F)F)cc1", "tautomer_b": "NC(Br)C(O)=NCc1ccc(C(F)(F)F)cc1", "delta_h_a_to_b_kcal_per_mol": 15.9, "delta_g_a_to_b_kcal_per_mol": 16.0, "b_at_equilibrium": "<1"}
{"tautomer_a": "NC(Br)C(=O)NCc1ccc(C(F)(F)F)cc1", "tautomer_b": "N=C(Br)C(O)NCc1ccc(C(F)(F)F)cc1", "delta_h_a_to_b_kcal_per_mol": 23.0, "delta_g_a_to_b_kcal_per_mol": 23.1, "b_at_equilibrium": "<1"}
{"tautomer_a": "NC(Br)C(=O)NCc1ccccc1", "tautomer_b": "NC(Br)C(O)=NCc1ccccc1", "delta_h_a_to_b_kcal_per_mol": 14.7, "delta_g_a_to_b_kcal_per_mol": 14.9, "b_at_equilibrium": "<1"}
{"tautomer_a": "NC(Br)C(=O)NCc1ccccc1", "tautomer_b": "N=C(Br)C(O)NCc1ccccc1", "delta_h_a_to_b_kcal_per_mol": 23.1, "delta_g_a_to_b_kcal_per_mol": 23.2, "b_at_equilibrium": "<1"}
{"tautomer_a": "NC(Br)C(=O)NCc1ccccc1", "tautomer_b": "NC(Br)=C(O)NCc1ccccc1", "delta_h_a_to_b_kcal_per_mol": 28.8, "delta_g_a_to_b_kcal_per_mol": 28.9, "b_at_equilibrium": "<1"}
{"tautomer_a": "NC(C(=O)NCBr)C1CCC1", "tautomer_b": "NC(=C(O)NCBr)C1CCC1", "delta_h_a_to_b_kcal_per_mol": 20.8, "delta_g_a_to_b_kcal_per_mol": 21.0, "b_at_equilibrium": "<1"}
{"tautomer_a": "NC(C(=O)NCBr)C1CCC1", "tautomer_b": "NC(=C1CCC1)C(O)NCBr", "delta_h_a_to_b_kcal_per_mol": 21.8, "delta_g_a_to_b_kcal_per_mol": 21.7, "b_at_equilibrium": "<1"}
{"tautomer_a": "NC(C(=O)NCBr)C1CCC1", "tautomer_b": "NC(C(O)=NCBr)C1CCC1", "delta_h_a_to_b_kcal_per_mol": 14.2, "delta_g_a_to_b_kcal_per_mol": 14.3, "b_at_equilibrium": "<1"}
{"tautomer_a": "NC(C(=O)NCBr)C1CCC1", "tautomer_b": "N=C(C1CCC1)C(O)NCBr", "delta_h_a_to_b_kcal_per_mol": 19.9, "delta_g_a_to_b_kcal_per_mol": 20.0, "b_at_equilibrium": "<1"}
{"tautomer_a": "NC(C(=O)NCBr)c1ccc(F)cc1", "tautomer_b": "NC(C(O)=NCBr)c1ccc(F)cc1", "delta_h_a_to_b_kcal_per_mol": 14.0, "delta_g_a_to_b_kcal_per_mol": 14.2, "b_at_equilibrium": "<1"}
{"tautomer_a": "NC(C(=O)NCBr)c1ccc(F)cc1", "tautomer_b": "NC(=C(O)NCBr)c1ccc(F)cc1", "delta_h_a_to_b_kcal_per_mol": 16.4, "delta_g_a_to_b_kcal_per_mol": 16.5, "b_at_equilibrium": "<1"}
{"tautomer_a": "NC(C(=O)NCBr)c1ccc(F)cc1", "tautomer_b": "N=C(c1ccc(F)cc1)C(O)NCBr", "delta_h_a_to_b_kcal_per_mol": 17.5, "delta_g_a_to_b_kcal_per_mol": 17.7, "b_at_equilibrium": "<1"}